A relaxed molecule, calculated positions (Å). Atoms in no particular order

atom x y z
H1 -3.328 -0.159 0.557
H2 -1.608 0.339 2.611
H3 0.116 2.039 -2.839
C4 0.301 -0.002 -2.302
H5 -3.206 -1.525 1.649
H6 -0.992 0.975 -3.693
H7 -1.735 -2.711 0.243
C8 -0.561 -1.012 -0.310
O9 -0.681 -0.044 -1.384
C10 0.024 1.067 -3.318
H11 2.369 -0.213 -0.210
C12 2.274 1.474 2.594
O13 0.991 1.039 2.481
H14 -2.459 -1.758 -1.051
C15 -0.354 -0.268 0.984
C16 -1.913 -1.697 -0.113
C17 3.021 1.047 1.547
H18 0.740 0.987 -4.128
H19 4.065 1.245 1.387
C20 0.921 0.312 1.327
C21 -2.632 -0.888 0.978
C22 2.140 0.286 0.717
C23 -1.500 -0.191 1.675
H24 2.492 2.067 3.463
O25 1.270 -0.719 -2.299
H26 0.244 -1.694 -0.568

Bonds of each atom but hydrogen, with their lengths:
C4: O9 1.345, C10 1.501, O25 1.205
C8: O9 1.451, C15 1.507, C16 1.528, H26 1.086
O9: C4 1.345, C8 1.451
C10: H3 1.088, C4 1.501, H6 1.087, H18 1.084
C12: O13 1.359, C17 1.355, H24 1.074
O13: C12 1.359, C20 1.366
C15: C8 1.507, C20 1.442, C23 1.340
C16: H7 1.089, C8 1.528, H14 1.087, C21 1.537
C17: C12 1.355, H19 1.075, C22 1.430
C20: O13 1.366, C15 1.442, C22 1.363
C21: H1 1.092, H5 1.089, C16 1.537, C23 1.501
C22: H11 1.077, C17 1.430, C20 1.363
C23: H2 1.081, C15 1.340, C21 1.501
O25: C4 1.205

Double bonds: C4=O25, C15=C23
Aromatic bonds: C12:O13, C12:C17, O13:C20, C17:C22, C20:C22

SMILES: CC(=O)O[C@@H]1CCC=C1c1ccco1

Atoms in the order of the SMILES: C10, C4, O25, O9, C8, C16, C21, C23, C15, C20, C22, C17, C12, O13